Vibrations (computed, isolated molecules, harmonic)

C(=C\[C@H]1CCCC[C@H]2CCS[C@H]21)/c1cncnn1, C14H19N3S:

Vibrational wavenumbers, cm⁻¹: 21, 34, 45, 74, 93, 120, 156, 196, 222, 232, 236, 288, 300, 347, 353, 369, 381, 431, 457, 498, 529, 540, 584, 618, 640, 685, 707, 718, 777, 783, 830, 837, 860, 872, 874, 896, 922, 933, 948, 987, 995, 1005, 1008, 1025, 1044, 1060, 1075, 1080, 1095, 1118, 1131, 1148, 1149, 1160, 1178, 1193, 1213, 1234, 1246, 1264, 1272, 1298, 1307, 1314, 1321, 1322, 1345, 1349, 1360, 1370, 1384, 1389, 1399, 1405, 1410, 1418, 1449, 1483, 1490, 1495, 1497, 1505, 1509, 1546, 1613, 1702, 3010, 3014, 3017, 3026, 3034, 3037, 3048, 3059, 3061, 3063, 3065, 3077, 3081, 3108, 3127, 3143, 3167, 3178, 3212
Zero-point energy: 197.7 kcal/mol
Entropy at 298.15 K (vibrations below 60 cm^-1 counted as 60): 533.9 J/(mol K)
Rotational constants (GHz): 0.815, 0.177, 0.156

C(=C/[C@H]1CCCCCS1)/c1ccc2cncnc2c1, C16H18N2S:

Vibrational wavenumbers, cm⁻¹: 20, 31, 40, 61, 111, 127, 162, 191, 219, 225, 248, 278, 304, 352, 370, 389, 395, 441, 456, 467, 486, 494, 545, 566, 622, 632, 656, 686, 700, 755, 780, 792, 800, 804, 831, 846, 867, 894, 917, 926, 949, 965, 972, 986, 993, 998, 1008, 1013, 1056, 1083, 1093, 1096, 1135, 1155, 1164, 1178, 1212, 1216, 1224, 1244, 1269, 1275, 1294, 1301, 1302, 1321, 1334, 1344, 1374, 1384, 1392, 1395, 1404, 1413, 1430, 1440, 1463, 1476, 1482, 1489, 1496, 1505, 1527, 1597, 1626, 1664, 1688, 3015, 3025, 3026, 3033, 3052, 3062, 3066, 3077, 3080, 3082, 3104, 3138, 3149, 3164, 3178, 3189, 3193, 3196
Zero-point energy: 194.0 kcal/mol
Entropy at 298.15 K (vibrations below 60 cm^-1 counted as 60): 539.3 J/(mol K)
Rotational constants (GHz): 0.967, 0.138, 0.135

C(=C/[C@H]1CCCCN1)/[C@@H]1CCNC1, C11H20N2:

Vibrational wavenumbers, cm⁻¹: 13, 16, 34, 82, 127, 173, 236, 246, 303, 331, 341, 433, 445, 450, 546, 553, 556, 614, 701, 762, 797, 806, 828, 851, 862, 885, 894, 940, 944, 953, 960, 982, 998, 1006, 1036, 1074, 1076, 1082, 1103, 1126, 1132, 1145, 1160, 1175, 1206, 1220, 1239, 1268, 1286, 1288, 1298, 1306, 1322, 1325, 1334, 1350, 1361, 1366, 1376, 1381, 1388, 1411, 1445, 1468, 1477, 1487, 1490, 1493, 1497, 1509, 1511, 1518, 1708, 2931, 2937, 3018, 3030, 3032, 3036, 3039, 3047, 3064, 3077, 3083, 3084, 3091, 3093, 3102, 3112, 3119, 3154, 3519, 3531
Zero-point energy: 190.4 kcal/mol
Entropy at 298.15 K (vibrations below 60 cm^-1 counted as 60): 466.7 J/(mol K)
Rotational constants (GHz): 1.868, 0.334, 0.315

C(=C\[C@H]1CCCCN1)/[C@@H]1CCNC1, C11H20N2:

Vibrational wavenumbers, cm⁻¹: 24, 29, 66, 81, 104, 190, 226, 245, 264, 315, 338, 423, 430, 465, 482, 527, 567, 603, 695, 788, 815, 828, 839, 857, 866, 888, 893, 941, 945, 951, 961, 983, 995, 1014, 1033, 1075, 1082, 1098, 1113, 1129, 1140, 1151, 1160, 1177, 1213, 1222, 1236, 1260, 1288, 1294, 1296, 1312, 1320, 1320, 1331, 1341, 1354, 1366, 1371, 1378, 1388, 1403, 1417, 1469, 1478, 1488, 1490, 1494, 1498, 1507, 1511, 1516, 1721, 2916, 2932, 3020, 3030, 3032, 3038, 3039, 3045, 3054, 3078, 3084, 3086, 3092, 3097, 3103, 3110, 3114, 3138, 3522, 3523
Zero-point energy: 190.3 kcal/mol
Entropy at 298.15 K (vibrations below 60 cm^-1 counted as 60): 469.8 J/(mol K)
Rotational constants (GHz): 2.570, 0.272, 0.254

C(=C/[C@@H]1CCCCO1)/[C@H]1CCCN1, C11H19NO:

Vibrational wavenumbers, cm⁻¹: 23, 38, 55, 86, 123, 159, 212, 248, 298, 328, 375, 441, 452, 462, 547, 562, 566, 617, 670, 752, 786, 826, 857, 870, 881, 904, 924, 934, 952, 957, 991, 1000, 1006, 1053, 1060, 1074, 1081, 1113, 1134, 1139, 1142, 1165, 1204, 1212, 1236, 1241, 1254, 1260, 1289, 1291, 1299, 1320, 1328, 1330, 1346, 1368, 1378, 1380, 1388, 1389, 1413, 1435, 1453, 1476, 1486, 1490, 1497, 1510, 1510, 1529, 1717, 2948, 2962, 2969, 2974, 3020, 3034, 3038, 3063, 3075, 3081, 3086, 3091, 3095, 3106, 3107, 3128, 3150, 3173, 3531
Zero-point energy: 182.3 kcal/mol
Entropy at 298.15 K (vibrations below 60 cm^-1 counted as 60): 466.1 J/(mol K)
Rotational constants (GHz): 1.801, 0.351, 0.331

C(=C\[C@H]1CCCCS1)/c1ccccc1, C13H16S:

Vibrational wavenumbers, cm⁻¹: 4, 44, 56, 79, 128, 198, 212, 240, 300, 326, 364, 384, 408, 413, 478, 513, 533, 613, 628, 688, 700, 709, 760, 822, 832, 852, 858, 874, 900, 928, 952, 978, 986, 987, 1005, 1017, 1040, 1050, 1076, 1099, 1104, 1134, 1142, 1173, 1190, 1201, 1214, 1236, 1258, 1288, 1302, 1321, 1329, 1336, 1355, 1369, 1379, 1393, 1394, 1470, 1479, 1484, 1488, 1498, 1533, 1627, 1651, 1702, 3017, 3023, 3029, 3031, 3036, 3071, 3075, 3082, 3103, 3137, 3151, 3173, 3182, 3191, 3199, 3209
Zero-point energy: 161.2 kcal/mol
Entropy at 298.15 K (vibrations below 60 cm^-1 counted as 60): 476.8 J/(mol K)
Rotational constants (GHz): 1.966, 0.221, 0.217